# Bond strengths, calculated (gas phase, 298.15 K, ±0.02 eV)

## CON1CCOC(C#N)C1

bond: radicals formed | bond dissociation enthalpy (eV)
N-O: C[O] + N#CC1C[N]CCO1 | 2.427
C-O: [CH3] + N#CC1CN([O])CCO1 | 2.441
C-H: CON1CCO[C](C#N)C1 + [H] | 3.857
C-H: CON1[CH]C(C#N)OCC1 + [H] | 4.156
C-H: CON1[CH]COC(C#N)C1 + [H] | 4.183
C-H: [CH2]ON1CCOC(C#N)C1 + [H] | 4.217
C-H: CON1C[CH]OC(C#N)C1 + [H] | 4.274
C-C: CON1C[CH]OCC1 + [C]#N | 4.963

## C=CC=C(C)NC(C)=O

C-N: C=CC=C(C)[NH] + C[C]=O | 3.133
C-H: [CH2]C(=CC=C)NC(C)=O + [H] | 3.623
N-H: C=CC=C(C)[N]C(C)=O + [H] | 3.723
C-C: C=CC=C(C)N[C]=O + [CH3] | 3.742
C-H: C=[C]C=C(C)NC(C)=O + [H] | 4.207
C-H: [CH2]C(=O)NC(C)=CC=C + [H] | 4.231
C-C: C=CC=[C]NC(C)=O + [CH3] | 4.354
C-H: C=C[C]=C(C)NC(C)=O + [H] | 4.513
C-N: C=CC=[C]C + CC([NH])=O | 4.582
C-H: [CH]=CC=C(C)NC(C)=O + [H] | 4.866
C-C: [CH]=C + [CH]=C(C)NC(C)=O | 5.034